# Isomers of C4H7F3Si (calculated, gas phase, 298.15 K, from a machine-learned potential, ±0.4 kcal/mol)

| isomer | enthalpy above the lowest of these (kcal/mol) |
| --- | --- |
| C=CC[SiH2]C(F)(F)F | 10.5 |
| FC(F)(F)/C=C/C[SiH3] | 6.8 |
| C=C[SiH2]CC(F)(F)F | 0.0 |